Computed conformers (gas phase, atoms numbered as in the SMILES, hydrogens last, ±0.1 kcal/mol):

CC(C)(C)c1ccncc1O

{"conformer": "1", "shape": "C1-C2-C5-C6 -119°; C9-C10-O11-H24 0°", "relative_energy_kcal_per_mol": 0.00}
{"conformer": "2", "shape": "C1-C2-C5-C6 0°; C9-C10-O11-H24 -180°", "relative_energy_kcal_per_mol": 2.10}

CN(C)C/C=C/C(=O)CBr

{"conformer": "1", "shape": "C1-N2-C4-C5 -67°; N2-C4-C5-C6 131°; C5-C6-C7-O8 -176°; C6-C7-C9-Br10 74°", "relative_energy_kcal_per_mol": 0.00}
{"conformer": "2", "shape": "C1-N2-C4-C5 170°; N2-C4-C5-C6 126°; C5-C6-C7-O8 -5°; C6-C7-C9-Br10 -62°", "relative_energy_kcal_per_mol": 0.35}
{"conformer": "3", "shape": "C1-N2-C4-C5 -70°; N2-C4-C5-C6 122°; C5-C6-C7-O8 -7°; C6-C7-C9-Br10 -62°", "relative_energy_kcal_per_mol": 0.42}
{"conformer": "4", "shape": "C1-N2-C4-C5 76°; N2-C4-C5-C6 13°; C5-C6-C7-O8 178°; C6-C7-C9-Br10 -74°", "relative_energy_kcal_per_mol": 0.74}
{"conformer": "5", "shape": "C1-N2-C4-C5 61°; N2-C4-C5-C6 -118°; C5-C6-C7-O8 177°; C6-C7-C9-Br10 -73°", "relative_energy_kcal_per_mol": 1.35}